**Bond strengths, calculated (gas phase, 298.15 K, some bonds left out, ±2 kJ/mol)**

**C=CCC=CC(=O)CC(C)C**

bond: radicals formed; bond dissociation enthalpy (kJ/mol)
C-H: C=C[CH]C=CC(=O)CC(C)C + [H] (hydrogen atom); 306.0
C-C: [CH2]C(=O)C=CCC=C + C[CH]C (isopropyl radical); 346.7
C-C: [CH]=C (vinyl radical) + [CH2]C=CC(=O)CC(C)C; 346.9
C-C: C=CCC=C[C]=O + [CH2]C(C)C; 349.3
C-C: [CH2]C=C (allyl radical) + [CH]=CC(=O)CC(C)C; 361.2
C-C: C=CCC=CC(=O)C[CH]C + [CH3] (methyl radical); 369.4
C-H: C=CCC=CC(=O)[CH]C(C)C + [H] (hydrogen atom); 382.6
C-C: [CH]=CCC=C + CC(C)C[C]=O; 403.5
C-H: C=CCC=CC(=O)C[C](C)C + [H] (hydrogen atom); 405.8
C-H: [CH2]C(C)CC(=O)C=CCC=C + [H] (hydrogen atom); 425.6
C-H: C=CC[C]=CC(=O)CC(C)C + [H] (hydrogen atom); 451.9
C-H: C=[C]CC=CC(=O)CC(C)C + [H] (hydrogen atom); 452.5
C-H: C=CCC=[C]C(=O)CC(C)C + [H] (hydrogen atom); 457.8
C-H: [CH]=CCC=CC(=O)CC(C)C + [H] (hydrogen atom); 465.6

**CCOc1nc2nc(NC(C)=O)nnc2nc1C(F)(F)F**

C-O: [CH2]C (ethyl radical) + CC(=O)Nc1nnc2nc(C(F)(F)F)c([O])nc2n1; 357.5
C-C: CCOc1nc2nc(N[C]=O)nnc2nc1C(F)(F)F + [CH3] (methyl radical); 376.1
C-C: [CH3] (methyl radical) + [CH2]Oc1nc2nc(NC(C)=O)nnc2nc1C(F)(F)F; 381.9
C-N: CCOc1nc2nc([NH])nnc2nc1C(F)(F)F + C[C]=O (acetyl radical); 387.2
C-H: [CH2]C(=O)Nc1nnc2nc(C(F)(F)F)c(OCC)nc2n1 + [H] (hydrogen atom); 409.1
C-H: C[CH]Oc1nc2nc(NC(C)=O)nnc2nc1C(F)(F)F + [H] (hydrogen atom); 409.6
C-C: CCOc1[c]nc2nnc(NC(C)=O)nc2n1 + F[C](F)F; 418.5
C-H: [CH2]COc1nc2nc(NC(C)=O)nnc2nc1C(F)(F)F + [H] (hydrogen atom); 431.6
C-O: CC[O] + CC(=O)Nc1nnc2nc(C(F)(F)F)[c]nc2n1; 451.4
N-H: CCOc1nc2nc([N]C(C)=O)nnc2nc1C(F)(F)F + [H] (hydrogen atom); 454.4
C-F: CCOc1nc2nc(NC(C)=O)nnc2nc1[C](F)F + [F] (fluorine atom); 478.0
C-N: CCOc1nc2n[c]nnc2nc1C(F)(F)F + CC([NH])=O; 482.8

**CC(=O)Nc1nc(-c2ccccc2)c[nH]1**

C-N: C[C]=O (acetyl radical) + [NH]c1nc(-c2ccccc2)c[nH]1; 336.9
N-H: CC(=O)NC1=NC(c2ccccc2)=C[N]1 + [H] (hydrogen atom); 359.3
N-H: CC(=O)[N]c1nc(-c2ccccc2)c[nH]1 + [H] (hydrogen atom); 381.4
C-C: [CH3] (methyl radical) + O=[C]Nc1nc(-c2ccccc2)c[nH]1; 382.6
C-H: [CH2]C(=O)Nc1nc(-c2ccccc2)c[nH]1 + [H] (hydrogen atom); 408.3
C-H: CC(=O)Nc1nc(-c2[c]cccc2)c[nH]1 + [H] (hydrogen atom); 469.0
C-H: CC(=O)Nc1nc(-c2c[c]ccc2)c[nH]1 + [H] (hydrogen atom); 470.1
C-H: CC(=O)Nc1nc(-c2cc[c]cc2)c[nH]1 + [H] (hydrogen atom); 472.2
C-H: CC(=O)Nc1nc(-c2ccccc2)[c][nH]1 + [H] (hydrogen atom); 503.6
C-N: CC([NH])=O + [c]1nc(-c2ccccc2)c[nH]1; 506.4
C-C: CC(=O)Nc1n[c]c[nH]1 + [c]1ccccc1 (phenyl radical); 524.8

**CC(CF)CCN**

C-C: [CH2]C(C)CF + [CH2]N; 343.7
C-N: [CH2]CC(C)CF + [NH2] (amino radical); 357.0
C-C: C[CH]CF + [CH2]CN; 371.2
C-C: [CH3] (methyl radical) + NCC[CH]CF; 371.4
C-C: C[CH]CCN + [CH2]F; 378.5
C-H: CC(CF)C[CH]N + [H] (hydrogen atom); 384.9
C-H: C[C](CF)CCN + [H] (hydrogen atom); 403.4
C-H: CC([CH]CN)CF + [H] (hydrogen atom); 414.8
N-H: CC(CF)CC[NH] + [H] (hydrogen atom); 416.6
C-H: CC([CH]F)CCN + [H] (hydrogen atom); 418.0
C-H: [CH2]C(CF)CCN + [H] (hydrogen atom); 427.2
C-F: [CH2]C(C)CCN + [F] (fluorine atom); 476.3

**ClC1CNCCO1**

C-Cl: [Cl] (chlorine atom) + [CH]1CNCCO1; 360.6
C-H: ClC1CN[CH]CO1 + [H] (hydrogen atom); 402.0
N-H: ClC1C[N]CCO1 + [H] (hydrogen atom); 405.7
C-H: ClC1CNC[CH]O1 + [H] (hydrogen atom); 410.0
C-H: Cl[C]1CNCCO1 + [H] (hydrogen atom); 410.8

**CN(CS(C)(=O)=O)C(=O)CCN**

C-S: [CH2]N(C)C(=O)CCN + C[S](=O)=O; 271.1
C-S: CN(C[S](=O)=O)C(=O)CCN + [CH3] (methyl radical); 296.5
C-C: [CH2]C(=O)N(C)CS(C)(=O)=O + [CH2]N; 338.2
C-N: [CH2]CC(=O)N(C)CS(C)(=O)=O + [NH2] (amino radical); 366.1
C-C: CN([C]=O)CS(C)(=O)=O + [CH2]CN; 374.7
C-H: CN(CS(C)(=O)=O)C(=O)C[CH]N + [H] (hydrogen atom); 385.6
C-N: [CH3] (methyl radical) + CS(=O)(=O)C[N]C(=O)CCN; 387.5
C-N: C[N]CS(C)(=O)=O + NCC[C]=O; 388.9
C-N: C[N]C(=O)CCN + [CH2]S(C)(=O)=O; 393.9
C-H: CN(CS(C)(=O)=O)C(=O)[CH]CN + [H] (hydrogen atom); 400.3
C-H: [CH2]N(CS(C)(=O)=O)C(=O)CCN + [H] (hydrogen atom); 406.9
C-H: CN([CH]S(C)(=O)=O)C(=O)CCN + [H] (hydrogen atom); 408.1
N-H: CN(CS(C)(=O)=O)C(=O)CC[NH] + [H] (hydrogen atom); 425.2
C-H: [CH2]S(=O)(=O)CN(C)C(=O)CCN + [H] (hydrogen atom); 435.6

**CC(=O)CC(CCc1ccccc1)OC(C)=O**

C-C: [CH2]C(CC(C)=O)OC(C)=O + [CH2]c1ccccc1 (benzyl radical); 331.3
C-C: [CH2]C(C)=O + CC(=O)O[CH]CCc1ccccc1; 351.1
C-C: C[C]=O (acetyl radical) + [CH2]C(CCc1ccccc1)OC(C)=O; 352.6
C-C: [CH3] (methyl radical) + CC(=O)OC(C[C]=O)CCc1ccccc1; 355.1
C-O: CC(=O)C[CH]CCc1ccccc1 + CC([O])=O; 370.6
C-H: CC(=O)CC(C[CH]c1ccccc1)OC(C)=O + [H] (hydrogen atom); 371.5
C-C: CC(=O)C[CH]OC(C)=O + [CH2]Cc1ccccc1; 380.9
C-H: CC(=O)[CH]C(CCc1ccccc1)OC(C)=O + [H] (hydrogen atom); 392.0
C-C: CC(=O)CC(CCc1ccccc1)O[C]=O + [CH3] (methyl radical); 394.2
C-H: [CH2]C(=O)CC(CCc1ccccc1)OC(C)=O + [H] (hydrogen atom); 400.3
C-H: CC(=O)C[C](CCc1ccccc1)OC(C)=O + [H] (hydrogen atom); 406.8
C-H: [CH2]C(=O)OC(CCc1ccccc1)CC(C)=O + [H] (hydrogen atom); 412.6
C-O: CC(=O)CC([O])CCc1ccccc1 + C[C]=O (acetyl radical); 420.0
C-H: CC(=O)CC([CH]Cc1ccccc1)OC(C)=O + [H] (hydrogen atom); 420.2
C-C: [CH2]CC(CC(C)=O)OC(C)=O + [c]1ccccc1 (phenyl radical); 432.6
C-H: CC(=O)CC(CCc1c[c]ccc1)OC(C)=O + [H] (hydrogen atom); 470.9
C-H: CC(=O)CC(CCc1[c]cccc1)OC(C)=O + [H] (hydrogen atom); 471.2
C-H: CC(=O)CC(CCc1cc[c]cc1)OC(C)=O + [H] (hydrogen atom); 472.6

**N#Cc1ccc(C2CC2)c(O)c1**

O-H: N#Cc1ccc(C2CC2)c([O])c1 + [H] (hydrogen atom); 369.0
C-H: N#Cc1ccc([C]2CC2)c(O)c1 + [H] (hydrogen atom); 401.5
C-H: N#Cc1ccc(C2[CH]C2)c(O)c1 + [H] (hydrogen atom); 458.1
C-O: N#Cc1c[c]c(C2CC2)cc1 + [OH] (hydroxyl radical); 468.4
C-H: N#Cc1c[c]c(C2CC2)c(O)c1 + [H] (hydrogen atom); 474.7
C-C: N#Cc1cc[c]c(O)c1 + [CH]1CC1; 481.7
C-H: N#Cc1[c]cc(C2CC2)c(O)c1 + [H] (hydrogen atom); 482.4
C-H: N#Cc1[c]c(O)c(C2CC2)cc1 + [H] (hydrogen atom); 488.2
C-C: [C]#N + Oc1c[c]ccc1C1CC1; 560.6